Deprotonation enthalpies of CC(=O)Nc1cc(N)cc(C#N)n1 (calculated, isolated molecules, 298.15 K, ±0.02 eV)

ion formed	atom	deprotonation enthalpy (eV)
CC(=O)Nc1cc([NH-])cc(C#N)n1	N	14.848
CC(=O)[N-]c1cc(N)cc(C#N)n1	N	14.880
[CH2-]C(=O)Nc1cc(N)cc(C#N)n1	C	15.673